Electron affinities of radicals (calculated, isolated molecules, 298.15 K, ±0.02 eV)

| radical | anion | electron affinity (eV) |
| --- | --- | --- |
| C=CC=C(B([O])O)C1CC1 | C=CC=C(B([O-])O)C1CC1 | 3.266 |